Relaxed molecules, calculated positions (Å). Atoms in the order of the SMILES, hydrogens last

CN(/C=C/F)CC(C)(C)C

Bonds of each atom but hydrogen, with their lengths:
C1: N2 1.444, H11 1.090, H12 1.099, H13 1.086
N2: C1 1.444, C3 1.386, C6 1.460
C3: N2 1.386, C4 1.335, H14 1.081
C4: C3 1.335, F5 1.355, H15 1.076
F5: C4 1.355
C6: N2 1.460, C7 1.533, H16 1.093, H17 1.094
C7: C6 1.533, C8 1.525, C9 1.526, C10 1.525
C8: C7 1.525, H18 1.091, H19 1.093, H20 1.090
C9: C7 1.526, H21 1.091, H22 1.091, H23 1.090
C10: C7 1.525, H24 1.090, H25 1.092, H26 1.090

Double bond: C3=C4

Angles: C1–N2–C3 116°, C1–N2–C6 116°, C3–N2–C6 116°, N2–C3–C4 126°, C3–C4–F5 119°, N2–C6–C7 114°, C6–C7–C8 110°, C6–C7–C9 108°, C6–C7–C10 110°, C8–C7–C9 110°, C8–C7–C10 110°, C9–C7–C10 110°

C1: at (-0.806, -1.691, -1.331)
N2: at (-0.551, -1.030, -0.073)
C3: at (-1.027, -1.680, 1.055)
C4: at (-1.815, -2.758, 1.068)
F5: at (-2.265, -3.229, 2.256)
C6: at (0.745, -0.370, 0.058)
C7: at (0.678, 1.160, -0.020)
C8: at (-0.175, 1.694, 1.126)
C9: at (2.102, 1.693, 0.104)
C10: at (0.077, 1.599, -1.351)
H11: at (-1.880, -1.805, -1.479)
H12: at (-0.345, -2.688, -1.376)
H13: at (-0.413, -1.087, -2.144)
H14: at (-0.753, -1.238, 2.003)
H15: at (-2.184, -3.318, 0.226)
H16: at (1.197, -0.650, 1.013)
H17: at (1.414, -0.741, -0.724)
H18: at (-0.224, 2.783, 1.090)
H19: at (0.247, 1.409, 2.093)
H20: at (-1.191, 1.304, 1.065)
H21: at (2.732, 1.320, -0.705)
H22: at (2.108, 2.783, 0.058)
H23: at (2.553, 1.393, 1.050)
H24: at (-0.939, 1.220, -1.462)
H25: at (0.676, 1.240, -2.191)
H26: at (0.040, 2.687, -1.409)

CC(=O)[C@H](O)/C=C\C(=O)C1CC1

Bonds of each atom but hydrogen, with their lengths:
C1: C2 1.497, H13 1.089, H14 1.085, H15 1.090
C2: C1 1.497, O3 1.212, C4 1.534
O3: C2 1.212
C4: C2 1.534, O5 1.403, C6 1.500, H16 1.093
O5: C4 1.403, H17 0.969
C6: C4 1.500, C7 1.341, H18 1.084
C7: C6 1.341, C8 1.480, H19 1.083
C8: C7 1.480, O9 1.222, C10 1.482
O9: C8 1.222
C10: C8 1.482, C11 1.514, C12 1.517, H20 1.080
C11: C10 1.514, C12 1.484, H21 1.078, H22 1.079
C12: C10 1.517, C11 1.484, H23 1.078, H24 1.079

Double bonds: C2=O3, C6=C7, C8=O9

Angles: C1–C2–O3 123°, C1–C2–C4 119°, O3–C2–C4 118°, C2–C4–O5 109°, C2–C4–C6 111°, O5–C4–C6 109°, C4–C6–C7 128°, C6–C7–C8 125°, C7–C8–O9 123°, C7–C8–C10 116°, O9–C8–C10 121°, C8–C10–C11 117°, C8–C10–C12 117°, C11–C10–C12 59°, C10–C11–C12 61°, C10–C12–C11 61°

C1: at (1.451, 0.357, 2.403)
C2: at (0.363, 1.373, 2.557)
O3: at (0.253, 2.087, 3.530)
C4: at (-0.660, 1.532, 1.425)
O5: at (-1.602, 2.508, 1.783)
C6: at (-1.377, 0.241, 1.162)
C7: at (-1.159, -0.641, 0.176)
C8: at (-0.132, -0.497, -0.880)
O9: at (0.835, 0.241, -0.763)
C10: at (-0.338, -1.299, -2.109)
C11: at (0.163, -0.697, -3.405)
C12: at (0.909, -1.825, -2.794)
H13: at (1.849, 0.380, 1.390)
H14: at (2.224, 0.539, 3.142)
H15: at (1.028, -0.636, 2.558)
H16: at (-0.096, 1.833, 0.539)
H17: at (-1.308, 2.842, 2.644)
H18: at (-2.198, 0.060, 1.847)
H19: at (-1.815, -1.499, 0.096)
H20: at (-1.228, -1.910, -2.152)
H21: at (-0.429, -0.884, -4.286)
H22: at (0.597, 0.287, -3.315)
H23: at (0.838, -2.800, -3.249)
H24: at (1.838, -1.590, -2.297)

COC(=O)/C=C\c1cccc([C@H]2CO2)c1

Bonds of each atom but hydrogen, with their lengths:
C1: O2 1.430, H16 1.086, H17 1.084, H18 1.087
O2: C1 1.430, C3 1.347
C3: O2 1.347, O4 1.209, C5 1.473
O4: C3 1.209
C5: C3 1.473, C6 1.349, H19 1.081
C6: C5 1.349, C7 1.465, H20 1.085
C7: C6 1.465, C8 1.403, C15 1.400
C8: C7 1.403, C9 1.389, H21 1.082
C9: C8 1.389, C10 1.388, H22 1.080
C10: C9 1.388, C11 1.393, H23 1.082
C11: C10 1.393, C12 1.485, C15 1.390
C12: C11 1.485, C13 1.466, O14 1.429, H24 1.084
C13: C12 1.466, O14 1.427, H25 1.082, H26 1.083
O14: C12 1.429, C13 1.427
C15: C7 1.400, C11 1.390, H27 1.078

Double bonds: C3=O4, C5=C6
Aromatic bonds: C7:C8, C7:C15, C8:C9, C9:C10, C10:C11, C11:C15

Angles: C1–O2–C3 114°, O2–C3–O4 122°, O2–C3–C5 109°, O4–C3–C5 129°, C3–C5–C6 131°, C5–C6–C7 136°, C6–C7–C8 116°, C6–C7–C15 126°, C8–C7–C15 118°, C7–C8–C9 121°, C8–C9–C10 120°, C9–C10–C11 120°, C10–C11–C12 121°, C10–C11–C15 120°, C12–C11–C15 119°, C11–C12–C13 121°, C11–C12–O14 117°, C13–C12–O14 59°, C12–C13–O14 59°, C12–O14–C13 62°, C7–C15–C11 121°

C1: at (-3.662, 0.005, -3.234)
O2: at (-2.253, 0.097, -3.463)
C3: at (-1.504, 0.085, -2.343)
O4: at (-1.996, 0.003, -1.242)
C5: at (-0.083, 0.183, -2.720)
C6: at (1.034, 0.233, -1.966)
C7: at (1.336, 0.216, -0.533)
C8: at (2.693, 0.321, -0.194)
C9: at (3.102, 0.327, 1.133)
C10: at (2.163, 0.219, 2.149)
C11: at (0.811, 0.106, 1.831)
C12: at (-0.211, -0.039, 2.898)
C13: at (-0.053, -1.017, 3.979)
O14: at (0.165, 0.374, 4.213)
C15: at (0.400, 0.114, 0.503)
H16: at (-3.900, -0.911, -2.701)
H17: at (-4.117, 0.008, -4.218)
H18: at (-4.005, 0.855, -2.649)
H19: at (0.058, 0.223, -3.791)
H20: at (1.938, 0.307, -2.561)
H21: at (3.430, 0.407, -0.982)
H22: at (4.151, 0.421, 1.371)
H23: at (2.464, 0.240, 3.188)
H24: at (-1.219, 0.242, 2.616)
H25: at (-0.930, -1.432, 4.459)
H26: at (0.841, -1.628, 3.993)
H27: at (-0.649, 0.040, 0.264)